A distorted molecule, calculated positions (Å) and forces (eV/Å, ±0.009). Atoms in the order of the SMILES, hydrogens last

CSc1ccnc(CC#N)n1:

Energy above the relaxed shape: 5.046 eV

18
positions, forces
C 0.408 0.512 2.878 -2.378 0.910 -10.546
S 1.856 -0.354 2.048 -1.381 0.335 1.230
C 1.186 -0.439 0.473 5.019 -3.314 -3.098
C 1.879 -1.095 -0.602 1.608 -0.765 -2.988
C 1.312 -1.042 -2.053 6.287 -3.101 6.861
N 0.155 -0.610 -2.111 -4.090 0.395 -6.078
C -0.493 -0.127 -1.162 -1.529 1.662 4.073
C -2.062 0.390 -1.460 5.344 3.959 1.306
C -2.324 1.390 -0.258 3.728 -12.443 -10.704
N -2.649 2.227 0.315 -4.045 10.969 8.163
N 0.108 -0.010 0.076 -8.642 3.529 -0.754
H -0.587 0.043 2.929 0.633 -0.198 -0.880
H 0.690 0.589 3.738 3.441 1.343 9.828
H 0.379 1.550 2.323 -0.333 -2.116 1.353
H 2.848 -1.650 -0.502 -0.912 0.704 0.138
H 1.854 -1.703 -2.748 -0.573 0.969 -0.230
H -2.718 -0.430 -1.457 -0.901 -0.727 -0.382
H -1.858 1.074 -2.476 -1.277 -2.109 2.708